Proton affinities, calculated (gas phase, 298.15 K, ±0.5 kcal/mol)

CC(=O)NC(C)C=O:

ion formed,atom,proton affinity (kcal/mol)
CC(=[OH+])NC(C)C=O,O,212.6

CC(C)(C)c1ccncc1:

ion formed,atom,proton affinity (kcal/mol)
CC(C)(C)c1cc[nH+]cc1,N,228.8

CSCNC(=O)C(C)CNC(C)=O:

ion formed,atom,proton affinity (kcal/mol)
CSCNC(=[OH+])C(C)CNC(C)=O,O,227.3
CSCNC(=O)C(C)CNC(C)=[OH+],O,227.1

CC(=O)NC1C=CC=CC=C1:

ion formed,atom,proton affinity (kcal/mol)
CC(=[OH+])NC1C=CC=CC=C1,O,219.0

NCC1CCC(N)CC1:

ion formed,atom,proton affinity (kcal/mol)
NCC1CCC([NH3+])CC1,N,231.7
NC1CCC(C[NH3+])CC1,N,230.8